**Geometry, calculated (gas phase, Å, at the energy minimum)**

18
C5H6F3NO2Si
N -0.39 -1.32 -1.53
H 0.96 1.91 -1.30
H 1.48 2.21 1.05
C -1.38 -0.90 -0.66
H 3.03 1.04 -0.39
Si 1.61 1.32 -0.11
C 0.82 -0.38 0.24
O 1.90 -1.51 -1.64
H -0.81 -1.31 1.33
C -1.30 0.72 1.28
F -2.55 0.49 1.64
C 0.90 -1.15 -1.06
H -0.59 -1.72 -2.43
F -1.28 1.78 0.47
H 1.47 -0.86 0.97
C -0.67 -0.49 0.63
O -2.56 -0.90 -0.89
F -0.62 1.05 2.39
SMILES: O=C1NC(=O)[C@H](C(F)(F)F)[C@@H]1[SiH3]

26
C9H13N3O
H 1.62 0.81 -2.57
H 1.04 -0.81 -2.98
C 1.42 -0.18 -2.17
H 3.47 -0.87 -2.35
C -0.50 2.40 1.43
O -3.18 -2.09 1.09
C -0.55 1.16 0.60
C 2.70 -0.78 -1.59
C -1.38 -0.98 0.01
H -0.45 3.26 0.76
C -1.46 0.13 0.83
H -2.21 0.18 1.60
C -2.34 -2.12 0.21
H 0.75 3.30 2.95
H 2.50 -1.77 -1.19
H -1.42 2.48 2.01
H 3.08 -0.15 -0.79
N -2.16 -3.14 -0.66
N 0.37 1.06 -0.38
H 0.67 1.54 3.04
C 0.71 2.39 2.36
N -0.47 -1.09 -0.96
H -2.76 -3.94 -0.59
H 1.63 2.32 1.78
H -1.43 -3.07 -1.34
C 0.36 -0.06 -1.12
SMILES: CCc1cc(C(N)=O)nc(CC)n1

24
C11H11NO
C 1.64 -2.70 -0.92
O -0.21 -1.35 3.00
H 1.11 -2.34 1.14
C 0.70 -0.64 -0.09
H 0.40 0.89 -1.57
H 0.96 0.90 1.39
H 1.98 -3.71 -0.73
C 1.23 -0.89 -2.44
C -0.50 -0.48 2.22
H -2.15 2.78 -0.94
H 1.26 -0.48 -3.44
C 0.75 -0.12 -1.39
H -2.54 0.21 2.47
H -1.64 4.29 -0.01
C -1.18 0.95 0.82
C 0.19 0.22 1.03
C -1.17 2.43 0.89
H -1.69 0.60 -0.07
H 2.05 -2.79 -3.02
N -1.63 0.27 2.04
C 1.68 -2.19 -2.20
C 1.15 -1.94 0.14
H -0.70 2.87 1.76
C -1.68 3.21 -0.07
SMILES: C=C[C@@H]1NC(=O)[C@H]1c1ccccc1

38
C12H15N3O7S
H 1.59 -1.59 -1.28
C 2.17 -0.63 1.11
H 0.82 -0.57 2.79
C -2.45 0.94 0.44
C -1.63 -0.05 1.26
C -0.97 0.50 -1.46
S 1.33 0.62 0.21
C -0.09 -0.36 -0.54
C -0.04 0.69 -2.65
O -2.86 0.25 -2.79
C 1.71 -1.03 2.38
H 0.68 1.48 -2.45
H -2.30 2.17 -1.34
H -3.69 2.66 0.84
C -1.64 1.60 -0.69
H 4.81 -2.70 1.20
O 0.61 -0.58 -2.78
O 3.97 -0.96 -0.49
N 3.40 -2.54 2.67
H -0.03 -2.21 -1.65
H -3.62 1.51 2.18
O -0.76 -0.94 0.51
H -2.29 -0.73 1.79
C 0.57 -1.31 -1.55
H 3.54 -0.20 -0.92
H -0.59 0.90 -3.56
O -2.26 -1.53 -1.72
C 3.91 -2.20 1.50
H -1.02 0.49 1.98
N -2.13 -0.36 -2.04
N 2.29 -1.95 3.13
C 3.34 -1.22 0.65
O 0.82 1.58 1.14
H -2.23 2.56 1.84
C -3.03 1.98 1.38
H -3.28 0.39 -0.02
O 2.24 1.06 -0.82
H -0.89 2.28 -0.28
SMILES: C[C@@H]1CO[C@@]2(S(=O)(=O)c3cnncc3O)COC[C@]2([N+](=O)[O-])C1